Electron affinities of radicals (computed, gas phase, 298.15 K, ±0.02 eV):

radical: anion, electron affinity (eV)
COCC(=O)N(C)CC[NH]: COCC(=O)N(C)CC[NH-], 1.312
CO[CH]C(=O)N(C)CCN: CO[CH-]C(=O)N(C)CCN, 1.331
[CH2]C(=O)Nc1cc(O)ncn1: [CH2-]C(=O)Nc1cc(O)ncn1, 2.299
CC(=O)[N]c1cc(O)ncn1: CC(=O)[N-]c1cc(O)ncn1, 3.431
CC(=O)Nc1cc([O])ncn1: CC(=O)Nc1cc([O-])ncn1, 3.603